# Vibrations, computed (isolated molecules, harmonic)

## C/C=C\[C@H](C=O)OC, C6H10O2

Vibrational wavenumbers, cm⁻¹: 53, 80, 113, 124, 159, 193, 243, 279, 346, 444, 469, 536, 603, 710, 927, 959, 991, 1005, 1058, 1066, 1092, 1147, 1162, 1188, 1232, 1264, 1281, 1341, 1394, 1414, 1437, 1484, 1491, 1500, 1504, 1515, 1710, 1778, 2930, 3004, 3022, 3039, 3065, 3097, 3138, 3152, 3159, 3186
Zero-point energy: 94.5 kcal/mol
Entropy at 298.15 K (vibrations below 60 cm^-1 counted as 60): 403.9 J/(mol K)
Rotational constants (GHz): 3.012, 1.404, 1.084

## C/C=C\[C@H](C=O)P(C)C, C7H13OP

Vibrational wavenumbers, cm⁻¹: 64, 71, 92, 135, 173, 177, 206, 218, 232, 241, 261, 316, 328, 455, 544, 635, 694, 709, 732, 771, 828, 864, 906, 934, 947, 973, 989, 1010, 1061, 1083, 1131, 1163, 1271, 1308, 1315, 1330, 1409, 1418, 1445, 1462, 1471, 1476, 1482, 1492, 1500, 1707, 1766, 2940, 3028, 3033, 3036, 3060, 3092, 3120, 3123, 3126, 3129, 3130, 3153, 3186
Zero-point energy: 115.7 kcal/mol
Entropy at 298.15 K (vibrations below 60 cm^-1 counted as 60): 446.3 J/(mol K)
Rotational constants (GHz): 1.472, 1.207, 0.818

## C/C=C\[C@H](F)C=O, C5H7FO

Vibrational wavenumbers, cm⁻¹: 33, 63, 111, 194, 236, 327, 370, 470, 542, 597, 711, 925, 954, 991, 1022, 1065, 1089, 1106, 1157, 1262, 1282, 1329, 1394, 1418, 1441, 1486, 1498, 1712, 1788, 2955, 3044, 3099, 3105, 3140, 3161, 3185
Zero-point energy: 69.0 kcal/mol
Entropy at 298.15 K (vibrations below 60 cm^-1 counted as 60): 372.3 J/(mol K)
Rotational constants (GHz): 3.336, 2.081, 1.447

## CC[C@H](C=O)/C=C/C(=O)OC, C8H12O3

Vibrational wavenumbers, cm⁻¹: 27, 57, 68, 94, 108, 134, 155, 178, 219, 234, 292, 315, 322, 376, 431, 508, 681, 727, 732, 786, 834, 881, 934, 952, 994, 1014, 1040, 1053, 1101, 1152, 1167, 1186, 1211, 1226, 1265, 1287, 1316, 1333, 1366, 1385, 1418, 1423, 1478, 1494, 1496, 1508, 1508, 1513, 1704, 1780, 1784, 2927, 3008, 3037, 3054, 3066, 3092, 3114, 3124, 3148, 3151, 3182, 3194
Zero-point energy: 119.2 kcal/mol
Entropy at 298.15 K (vibrations below 60 cm^-1 counted as 60): 472.9 J/(mol K)
Rotational constants (GHz): 2.066, 0.455, 0.408

## CC[C@H](C=O)/C=C/COC, C8H14O2

Vibrational wavenumbers, cm⁻¹: 34, 54, 69, 95, 108, 139, 177, 198, 227, 244, 325, 331, 393, 447, 452, 536, 698, 778, 826, 840, 941, 951, 970, 1004, 1022, 1038, 1084, 1103, 1149, 1165, 1181, 1188, 1219, 1245, 1289, 1302, 1321, 1331, 1354, 1386, 1400, 1416, 1421, 1477, 1494, 1495, 1499, 1507, 1513, 1518, 1712, 1777, 2922, 2995, 2999, 3011, 3036, 3051, 3060, 3088, 3091, 3112, 3121, 3123, 3143, 3145
Zero-point energy: 130.6 kcal/mol
Entropy at 298.15 K (vibrations below 60 cm^-1 counted as 60): 461.0 J/(mol K)
Rotational constants (GHz): 2.145, 0.618, 0.504

## CC[C@H](C=O)/C=C\COC, C8H14O2

Vibrational wavenumbers, cm⁻¹: 24, 41, 74, 91, 116, 162, 168, 219, 241, 249, 324, 374, 380, 428, 504, 612, 694, 760, 774, 824, 941, 948, 966, 999, 1017, 1038, 1052, 1102, 1146, 1159, 1176, 1185, 1223, 1255, 1277, 1287, 1320, 1332, 1379, 1386, 1415, 1420, 1438, 1477, 1494, 1496, 1500, 1507, 1510, 1518, 1702, 1778, 2919, 2996, 3011, 3031, 3034, 3052, 3060, 3088, 3089, 3110, 3121, 3132, 3145, 3160
Zero-point energy: 130.7 kcal/mol
Entropy at 298.15 K (vibrations below 60 cm^-1 counted as 60): 455.9 J/(mol K)
Rotational constants (GHz): 1.990, 0.715, 0.578